Computed tautomeric equilibria (isolated molecules, 298.15 K, machine-learned potential, ±0.6 kcal/mol)

tautomer A	tautomer B	ΔH (A to B) (kcal/mol)	ΔG (A to B) (kcal/mol)
NCc1cccc(NC(O)C=O)c1	NCc1cccc(NC(=O)CO)c1	-17.1	-17.2
NCc1cccc(NC(O)=CO)c1	NCc1cccc(NC(=O)CO)c1	-23.6	-23.6
NCc1cccc(N=C(O)CO)c1	NCc1cccc(NC(=O)CO)c1	-11.3	-11.6